Calculated bond strengths (isolated molecules, 298.15 K, some bonds left out, ±2 kJ/mol)

CC(=O)Oc1ccc(OC(C)=O)nc1:

bond	radicals formed	bond dissociation enthalpy (kJ/mol)
C-H	CC(=O)Oc1c[c]c(OC(C)=O)nc1 + [H] (hydrogen atom)	477
C-H	CC(=O)Oc1[c]cc(OC(C)=O)nc1 + [H] (hydrogen atom)	475
C-H	CC(=O)Oc1[c]nc(OC(C)=O)cc1 + [H] (hydrogen atom)	457
C-O	CC([O])=O + CC(=O)Oc1cc[c]cn1	419
C-H	[CH2]C(=O)Oc1ccc(OC(C)=O)cn1 + [H] (hydrogen atom)	414
C-O	CC(=O)Oc1cc[c]nc1 + CC([O])=O	413
C-H	[CH2]C(=O)Oc1ccc(OC(C)=O)nc1 + [H] (hydrogen atom)	412
C-C	[CH3] (methyl radical) + CC(=O)Oc1ccc(O[C]=O)cn1	395
C-C	CC(=O)Oc1ccc(O[C]=O)nc1 + [CH3] (methyl radical)	389
C-O	CC(=O)Oc1ccc([O])nc1 + C[C]=O (acetyl radical)	329
C-O	C[C]=O (acetyl radical) + CC(=O)Oc1ccc([O])cn1	318

CSc1cc(Cc2ccccc2)ccc1C(N)=O:

bond	radicals formed	bond dissociation enthalpy (kJ/mol)
C-H	CSc1cc(Cc2ccccc2)c[c]c1C(N)=O + [H] (hydrogen atom)	478
C-H	CSc1[c]c(Cc2ccccc2)ccc1C(N)=O + [H] (hydrogen atom)	473
C-H	CSc1cc(Cc2cc[c]cc2)ccc1C(N)=O + [H] (hydrogen atom)	473
C-H	CSc1cc(Cc2ccccc2)[c]cc1C(N)=O + [H] (hydrogen atom)	472
C-H	CSc1cc(Cc2[c]cccc2)ccc1C(N)=O + [H] (hydrogen atom)	472
C-H	CSc1cc(Cc2c[c]ccc2)ccc1C(N)=O + [H] (hydrogen atom)	471
N-H	CSc1cc(Cc2ccccc2)ccc1C([NH])=O + [H] (hydrogen atom)	451
C-C	CSc1[c]ccc(Cc2ccccc2)c1 + N[C]=O	416
C-N	CSc1cc(Cc2ccccc2)ccc1[C]=O + [NH2] (amino radical)	413
C-H	[CH2]Sc1cc(Cc2ccccc2)ccc1C(N)=O + [H] (hydrogen atom)	399
C-C	CSc1c[c]ccc1C(N)=O + [CH2]c1ccccc1 (benzyl radical)	382
C-C	[CH2]c1ccc(C(N)=O)c(SC)c1 + [c]1ccccc1 (phenyl radical)	378
C-S	C[S] + NC(=O)c1[c]cc(Cc2ccccc2)cc1	348
C-H	CSc1cc([CH]c2ccccc2)ccc1C(N)=O + [H] (hydrogen atom)	347
C-S	[CH3] (methyl radical) + NC(=O)c1ccc(Cc2ccccc2)cc1[S]	282

O=C(CBr)NO:

bond	radicals formed	bond dissociation enthalpy (kJ/mol)
C-H	O=C([CH]Br)NO + [H] (hydrogen atom)	394
N-H	O=C(CBr)[N]O + [H] (hydrogen atom)	365
O-H	[O]NC(=O)CBr + [H] (hydrogen atom)	337
C-N	O=[C]CBr + [NH]O	326
N-O	[NH]C(=O)CBr + [OH] (hydroxyl radical)	299
C-Br	[CH2]C(=O)NO + [Br] (bromine atom)	270